**Computed bond dissociation enthalpy by substituent (gas phase, 298.15 K, ±0.5 kcal/mol)**

substituent	molecule	product	bond dissociation enthalpy (kcal/mol)
H	CC(=O)CC=O	C[C]=O + [CH2]C=O	74.7
vinyl	C=CCC(=O)CC=O	C=CC[C]=O + [CH2]C=O	74.8
amino	NCC(=O)CC=O	NC[C]=O + [CH2]C=O	74.9
ethyl	CCCC(=O)CC=O	CCC[C]=O + [CH2]C=O	75.1
bromo	O=CCC(=O)CBr	[CH2]C=O + O=[C]CBr	75.1
mercapto	O=CCC(=O)CS	[CH2]C=O + O=[C]CS	75.3
methyl	CCC(=O)CC=O	CC[C]=O + [CH2]C=O	75.3
benzyl	O=CCC(=O)CCc1ccccc1	[CH2]C=O + O=[C]CCc1ccccc1	75.6
aminomethyl	NCCC(=O)CC=O	NCC[C]=O + [CH2]C=O	75.9
hydroxymethyl	O=CCC(=O)CCO	[CH2]C=O + O=[C]CCO	76.1
carbamoyl	NC(=O)CC(=O)CC=O	NC(=O)C[C]=O + [CH2]C=O	76.2
methoxy	COCC(=O)CC=O	COC[C]=O + [CH2]C=O	76.3
acetoxy	CC(=O)OCC(=O)CC=O	CC(=O)OC[C]=O + [CH2]C=O	76.3
phenyl	O=CCC(=O)Cc1ccccc1	[CH2]C=O + O=[C]Cc1ccccc1	76.5
formyl	O=CCC(=O)CC=O	[CH2]C=O + O=[C]CC=O	76.7
nitro	O=CCC(=O)C[N+](=O)[O-]	[CH2]C=O + O=[C]C[N+](=O)[O-]	77.0
methoxycarbonyl	COC(=O)CC(=O)CC=O	COC(=O)C[C]=O + [CH2]C=O	77.2
acetamido	CC(=O)NCC(=O)CC=O	CC(=O)NC[C]=O + [CH2]C=O	77.5
cyano	N#CCC(=O)CC=O	N#CC[C]=O + [CH2]C=O	78.3
methylsulfonyl	CS(=O)(=O)CC(=O)CC=O	CS(=O)(=O)C[C]=O + [CH2]C=O	79.1

substituent	molecule	product	bond dissociation enthalpy (kcal/mol)
carbamoyl	Cc1ccc(C(N)=O)s1	Cc1c[c]c(C(N)=O)s1 + [H]	114.2
phenyl	Cc1ccc(-c2ccccc2)s1	Cc1c[c]c(-c2ccccc2)s1 + [H]	114.8
isopropyl	Cc1ccc(C(C)C)s1	Cc1c[c]c(C(C)C)s1 + [H]	115.0
ethyl	CCc1ccc(C)s1	CCc1[c]cc(C)s1 + [H]	115.0
cyclopropyl	Cc1ccc(C2CC2)s1	Cc1c[c]c(C2CC2)s1 + [H]	115.1
benzyl	Cc1ccc(Cc2ccccc2)s1	Cc1c[c]c(Cc2ccccc2)s1 + [H]	115.1
vinyl	C=Cc1ccc(C)s1	C=Cc1[c]cc(C)s1 + [H]	115.4
formyl	Cc1ccc(C=O)s1	Cc1c[c]c(C=O)s1 + [H]	115.8
acetamido	CC(=O)Nc1ccc(C)s1	CC(=O)Nc1[c]cc(C)s1 + [H]	115.9
mercapto	Cc1ccc(S)s1	Cc1c[c]c(S)s1 + [H]	116.0
acetoxy	CC(=O)Oc1ccc(C)s1	CC(=O)Oc1[c]cc(C)s1 + [H]	116.1
hydroxy	Cc1ccc(O)s1	Cc1c[c]c(O)s1 + [H]	116.2
ethynyl	C#Cc1ccc(C)s1	C#Cc1[c]cc(C)s1 + [H]	116.3
methoxycarbonyl	COC(=O)c1ccc(C)s1	COC(=O)c1[c]cc(C)s1 + [H]	116.6
bromo	Cc1ccc(Br)s1	Cc1c[c]c(Br)s1 + [H]	116.6
cyano	Cc1ccc(C#N)s1	Cc1c[c]c(C#N)s1 + [H]	116.9
chloro	Cc1ccc(Cl)s1	Cc1c[c]c(Cl)s1 + [H]	116.9
methylsulfonyl	Cc1ccc(S(C)(=O)=O)s1	Cc1c[c]c(S(C)(=O)=O)s1 + [H]	117.2
fluoro	Cc1ccc(F)s1	Cc1c[c]c(F)s1 + [H]	117.6
nitro	Cc1ccc([N+](=O)[O-])s1	Cc1c[c]c([N+](=O)[O-])s1 + [H]	118.2

substituent	molecule	product	bond dissociation enthalpy (kcal/mol)
dimethylamino	CN(C)c1ccnc(S(C)(=O)=O)n1	CN(C)c1[c]cnc(S(C)(=O)=O)n1 + [H]	112.9
ethyl	CCc1ccnc(S(C)(=O)=O)n1	CCc1[c]cnc(S(C)(=O)=O)n1 + [H]	114.6
amino	CS(=O)(=O)c1nccc(N)n1	CS(=O)(=O)c1nc[c]c(N)n1 + [H]	114.6
benzyl	CS(=O)(=O)c1nccc(Cc2ccccc2)n1	CS(=O)(=O)c1nc[c]c(Cc2ccccc2)n1 + [H]	114.8
aminomethyl	CS(=O)(=O)c1nccc(CN)n1	CS(=O)(=O)c1nc[c]c(CN)n1 + [H]	114.8
methylthio	CSc1ccnc(S(C)(=O)=O)n1	CSc1[c]cnc(S(C)(=O)=O)n1 + [H]	115.2
mercapto	CS(=O)(=O)c1nccc(S)n1	CS(=O)(=O)c1nc[c]c(S)n1 + [H]	115.3
acetamido	CC(=O)Nc1ccnc(S(C)(=O)=O)n1	CC(=O)Nc1[c]cnc(S(C)(=O)=O)n1 + [H]	115.6
ethynyl	C#Cc1ccnc(S(C)(=O)=O)n1	C#Cc1[c]cnc(S(C)(=O)=O)n1 + [H]	115.8
trifluoromethyl	CS(=O)(=O)c1nccc(C(F)(F)F)n1	CS(=O)(=O)c1nc[c]c(C(F)(F)F)n1 + [H]	115.8
bromo	CS(=O)(=O)c1nccc(Br)n1	CS(=O)(=O)c1nc[c]c(Br)n1 + [H]	116.2
methoxy	COc1ccnc(S(C)(=O)=O)n1	COc1[c]cnc(S(C)(=O)=O)n1 + [H]	116.4
chloro	CS(=O)(=O)c1nccc(Cl)n1	CS(=O)(=O)c1nc[c]c(Cl)n1 + [H]	116.4
cyano	CS(=O)(=O)c1nccc(C#N)n1	CS(=O)(=O)c1nc[c]c(C#N)n1 + [H]	116.5
methoxycarbonyl	COC(=O)c1ccnc(S(C)(=O)=O)n1	COC(=O)c1[c]cnc(S(C)(=O)=O)n1 + [H]	116.6
acetyl	CC(=O)c1ccnc(S(C)(=O)=O)n1	CC(=O)c1[c]cnc(S(C)(=O)=O)n1 + [H]	117.0
formyl	CS(=O)(=O)c1nccc(C=O)n1	CS(=O)(=O)c1nc[c]c(C=O)n1 + [H]	117.0
fluoro	CS(=O)(=O)c1nccc(F)n1	CS(=O)(=O)c1nc[c]c(F)n1 + [H]	117.0
nitro	CS(=O)(=O)c1nccc([N+](=O)[O-])n1	CS(=O)(=O)c1nc[c]c([N+](=O)[O-])n1 + [H]	117.5
carboxy	CS(=O)(=O)c1nccc(C(=O)O)n1	CS(=O)(=O)c1nc[c]c(C(=O)O)n1 + [H]	117.7